Electron affinities of radicals (computed, isolated molecules, 298.15 K, ±0.02 eV)

| radical | anion | electron affinity (eV) |
| --- | --- | --- |
| COC(=O)c1cc([NH])no1 | COC(=O)c1cc([NH-])no1 | 2.270 |
| COC(=O)c1cc([N]C(C)=O)no1 | COC(=O)c1cc([N-]C(C)=O)no1 | 3.369 |
| [CH2]C(=O)Nc1cc(C(=O)OC)on1 | [CH2-]C(=O)Nc1cc(C(=O)OC)on1 | 2.301 |
| COC(=O)c1cc([S])on1 | COC(=O)c1cc([S-])on1 | 3.083 |